## Computed reaction enthalpies from bond strengths (gas phase, 298.15 K, bond dissociation enthalpies in kJ/mol, from a machine-learned potential, ±2 kJ/mol)

CC(=O)CCOCC(F)(F)F + BrBr (bromine) → FC(F)(F)COCCBr + CC(=O)Br; broken C-C in CC(=O)CCOCC(F)(F)F 356, Br-Br in BrBr (bromine) 192; formed C-Br in FC(F)(F)COCCBr 297, C-Br in CC(=O)Br 290; ΔH 548 - 587 = -39 kJ/mol